Proton affinities, calculated (gas phase, 298.15 K, ±0.02 eV)

**NC=C[SiH3]**

ion formed: atom | proton affinity (eV)
[NH3+]C=C[SiH3]: N | 8.896

**C=CC(=C=O)CCC(=O)O**

C=CC(=C=O)CCC(O)=[OH+]: O | 8.505

**O=Cc1nc([N+](=O)[O-])co1**

O=Cc1[nH+]c([N+](=O)[O-])co1: N | 8.227
O=[N+]([O-])c1coc(C=[OH+])n1: O | 7.730

**COCc1cccc(CCO)c1**

C[OH+]Cc1cccc(CCO)c1: O | 8.759
COCc1cccc(CC[OH2+])c1: O | 8.605